# Computed bonds broken and formed (gas phase, 298.15 K, bond dissociation enthalpies in kcal/mol, machine-learned potential, ±0.5 kcal/mol)

CC1CC(=O)N1 + BrBr → Br + CC1NC(=O)C1Br
Broken: H-C in CC1CC(=O)N1 101.1, Br-Br in BrBr 46.0
Formed: H-Br in Br 87.2, C-Br in CC1NC(=O)C1Br 68.9
ΔH = 147.1 - 156.1 = -9.0 kcal/mol